## Enthalpies of isomers of C9H11BN2O2 (computed, isolated molecules, 298.15 K, from a machine-learned potential, ±3 kJ/mol)

isomer: ΔH relative to the lowest isomer listed (kJ/mol)
N#C[C@H](Cc1ccc(N)cc1)B(O)O: 0.0
N#Cc1ccc([C@H](N)CB(O)O)cc1: 8.1
Nc1ccc(/C=C/C=N/B(O)O)cc1: 11.8
N#C[C@](N)(CB(O)O)c1ccccc1: 26.5